# Conformers, computed (isolated molecules, atoms numbered as in the SMILES, hydrogens last, from a machine-learned potential, ±0.004 eV)

## C=Cc1cc(C)c[nH]1

| conformer | shape | ΔE (eV) |
| --- | --- | --- |
| 1 | C1-C2-C3-C4 -178° | 0.000 |
| 2 | C1-C2-C3-C4 0° | 0.045 |

## C=Cc1cc(C)cc(/C=C\c2cnnc3nnccc23)c1C=C

| conformer | shape | ΔE (eV) |
| --- | --- | --- |
| 1 | C1-C2-C3-C4 -35°; C7-C8-C9-C10 49°; C9-C10-C11-C12 -130°; C8-C21-C22-C23 135° | 0.000 |
| 2 | C1-C2-C3-C4 35°; C7-C8-C9-C10 41°; C9-C10-C11-C12 -134°; C8-C21-C22-C23 41° | 0.002 |
| 3 | C1-C2-C3-C4 36°; C7-C8-C9-C10 46°; C9-C10-C11-C12 42°; C8-C21-C22-C23 42° | 0.043 |
| 4 | C1-C2-C3-C4 33°; C7-C8-C9-C10 -46°; C9-C10-C11-C12 130°; C8-C21-C22-C23 61° | 0.072 |
| 5 | C1-C2-C3-C4 36°; C7-C8-C9-C10 -124°; C9-C10-C11-C12 47°; C8-C21-C22-C23 53° | 0.088 |

## C=Cc1cc(C)ccc1/N=N/[C@@H]1CC[C@@H]1C(F)(F)F

| conformer | shape | ΔE (eV) |
| --- | --- | --- |
| 1 | C1-C2-C3-C4 -24°; C8-C9-N10-N11 18°; N10-N11-C12-C13 -129°; C14-C15-C16-F17 72° | 0.000 |
| 2 | C1-C2-C3-C4 -25°; C8-C9-N10-N11 23°; N10-N11-C12-C13 -125°; C14-C15-C16-F17 72° | 0.005 |
| 3 | C1-C2-C3-C4 19°; C8-C9-N10-N11 10°; N10-N11-C12-C13 -127°; C14-C15-C16-F17 -48° | 0.009 |
| 4 | C1-C2-C3-C4 24°; C8-C9-N10-N11 -6°; N10-N11-C12-C13 -132°; C14-C15-C16-F17 -164° | 0.021 |
| 5 | C1-C2-C3-C4 23°; C8-C9-N10-N11 -20°; N10-N11-C12-C13 -2°; C14-C15-C16-F17 -169° | 0.042 |

## C=Cc1cc(C)cnc1P(C)C

| conformer | shape | ΔE (eV) |
| --- | --- | --- |
| 1 | C1-C2-C3-C4 -31°; N8-C9-P10-C11 105° | 0.000 |
| 2 | C1-C2-C3-C4 -28°; N8-C9-P10-C11 60° | 0.024 |
| 3 | C1-C2-C3-C4 19°; N8-C9-P10-C11 82° | 0.050 |
| 4 | C1-C2-C3-C4 140°; N8-C9-P10-C11 29° | 0.131 |
| 5 | C1-C2-C3-C4 38°; N8-C9-P10-C11 110° | 0.274 |

## C=Cc1cc(C)nc(OCN(C)Cn2cccc2)n1

| conformer | shape | ΔE (eV) |
| --- | --- | --- |
| 1 | C1-C2-C3-C4 179°; N7-C8-O9-C10 12°; C8-O9-C10-N11 163°; O9-C10-N11-C12 67°; C10-N11-C13-N14 -51° | 0.000 |
| 2 | C1-C2-C3-C4 -180°; N7-C8-O9-C10 -1°; C8-O9-C10-N11 -178°; O9-C10-N11-C12 66°; C10-N11-C13-N14 -162° | 0.018 |
| 3 | C1-C2-C3-C4 -5°; N7-C8-O9-C10 -180°; C8-O9-C10-N11 -177°; O9-C10-N11-C12 67°; C10-N11-C13-N14 -164° | 0.068 |
| 4 | C1-C2-C3-C4 -3°; N7-C8-O9-C10 173°; C8-O9-C10-N11 -99°; O9-C10-N11-C12 68°; C10-N11-C13-N14 -58° | 0.088 |
| 5 | C1-C2-C3-C4 177°; N7-C8-O9-C10 0°; C8-O9-C10-N11 -175°; O9-C10-N11-C12 -59°; C10-N11-C13-N14 -74° | 0.096 |

## C=Cc1cc(/C=C/c2ncnc3c2CCOC3)nc(NC(C)=O)c1

| conformer | shape | ΔE (eV) |
| --- | --- | --- |
| 1 | C1-C2-C3-C4 -179°; C4-C5-C6-C7 -179°; C6-C7-C8-N9 0°; N18-C19-N20-C21 179°; C19-N20-C21-C22 178° | 0.000 |
| 2 | C1-C2-C3-C4 -3°; C4-C5-C6-C7 179°; C6-C7-C8-N9 1°; N18-C19-N20-C21 -178°; C19-N20-C21-C22 177° | 0.002 |
| 3 | C1-C2-C3-C4 175°; C4-C5-C6-C7 0°; C6-C7-C8-N9 3°; N18-C19-N20-C21 -179°; C19-N20-C21-C22 179° | 0.070 |
| 4 | C1-C2-C3-C4 11°; C4-C5-C6-C7 10°; C6-C7-C8-N9 0°; N18-C19-N20-C21 179°; C19-N20-C21-C22 -177° | 0.080 |